## Reaction energies, computed (gas phase, 298.15 K, from a machine-learned potential, ±3 kJ/mol)

{"reaction": "CNCS(C)(=O)=O + O=C(O)Cc1ccccc1 = CN(CS(C)(=O)=O)C(=O)Cc1ccccc1 + O", "delta_h_kj_per_mol": -31, "gibbs_energy_of_reaction_kj_per_mol": -20}
{"reaction": "CN(CS)C(=O)CC(N)=O = CN(CS)C(=O)CC#N + O", "delta_h_kj_per_mol": 90, "gibbs_energy_of_reaction_kj_per_mol": 39}
{"reaction": "CCC(F)(F)F + CN(C=O)CS = CN(CS)C(=O)CC(F)(F)F + C", "delta_h_kj_per_mol": -7, "gibbs_energy_of_reaction_kj_per_mol": 5}
{"reaction": "CN(CS)C(=O)C(Cl)CN + Cl = CN(CS)C(=O)CCN + ClCl", "delta_h_kj_per_mol": 114, "gibbs_energy_of_reaction_kj_per_mol": 111}
{"reaction": "CCF + CN(C=O)CS = CN(CS)C(=O)CF + C", "delta_h_kj_per_mol": -7, "gibbs_energy_of_reaction_kj_per_mol": 1}
{"reaction": "CN(CS)C(=O)Cc1cccc(Cl)c1 + Cl = CN(CS)C(=O)Cc1ccccc1 + ClCl", "delta_h_kj_per_mol": 122, "gibbs_energy_of_reaction_kj_per_mol": 119}
{"reaction": "CNC[N+](=O)[O-] + O=C(O)CBr = CN(C[N+](=O)[O-])C(=O)CBr + O", "delta_h_kj_per_mol": -17, "gibbs_energy_of_reaction_kj_per_mol": -8}
{"reaction": "C#N + CCC(=O)N(C)C[N+](=O)[O-] = CN(C[N+](=O)[O-])C(=O)CC#N + C", "delta_h_kj_per_mol": -21, "gibbs_energy_of_reaction_kj_per_mol": -20}
{"reaction": "O=C(O)CC(=O)N(CCl)C[N+](=O)[O-] + Cl = CN(C[N+](=O)[O-])C(=O)CC(=O)O + ClCl", "delta_h_kj_per_mol": 116, "gibbs_energy_of_reaction_kj_per_mol": 114}
{"reaction": "CCC(C)(C)C + CN(C=O)C[N+](=O)[O-] = CN(C[N+](=O)[O-])C(=O)CC(C)(C)C + C", "delta_h_kj_per_mol": -33, "gibbs_energy_of_reaction_kj_per_mol": -20}
{"reaction": "CN(C(=O)CC(N)=O)C(Cl)[N+](=O)[O-] + Cl = CN(C[N+](=O)[O-])C(=O)CC(N)=O + ClCl", "delta_h_kj_per_mol": 93, "gibbs_energy_of_reaction_kj_per_mol": 91}
{"reaction": "CN(C[N+](=O)[O-])C(=O)CC(=O)O + O = CN(C[N+](=O)[O-])C(=O)CC=O + OO", "delta_h_kj_per_mol": 371, "gibbs_energy_of_reaction_kj_per_mol": 363}